Calculated enthalpies of isomers of C16H18N2O2S2 (isolated molecules, 298.15 K, ±4 kJ/mol)

isomer                                                relative enthalpy (kJ/mol)
CS[C@@H]1CC[C@](Sc2nccc3cnccc23)(C(C)=O)CO1           0
Cc1cc(S(=O)(=O)[C@@]23CC[C@@H]2CS[C@@H]3C)cc2nccnc12  31
CS[C@@H]1CS[C@@H](C#Cc2ccc(NC(C)=O)cc2)[C@H]1/C=N/O   222